Geometry (computed, isolated molecules, Å, at the energy minimum)

**CCO[C@@H](O)COC[C@H](C)C[C@H](Cl)Oc1nnns1, C10H18ClN3O4S**

37
C10H18ClN3O4S
C -2.140 1.766 3.719
C -0.627 1.787 3.680
O -0.122 1.956 2.357
C 0.199 0.770 1.695
O -0.906 -0.033 1.399
C 0.942 1.234 0.443
O 1.036 0.252 -0.564
C 1.857 -0.848 -0.220
C 1.891 -1.819 -1.390
C 2.340 -1.128 -2.674
C 0.583 -2.616 -1.543
C -0.693 -1.816 -1.451
Cl -2.112 -2.896 -1.547
O -0.750 -0.916 -2.556
C -1.407 0.216 -2.384
N -1.967 0.644 -1.281
N -2.536 1.861 -1.473
N -2.437 2.357 -2.640
S -1.591 1.319 -3.673
H -2.483 1.730 4.754
H -2.528 0.901 3.189
H -2.537 2.668 3.256
H -0.213 0.872 4.112
H -0.244 2.632 4.253
H 0.827 0.151 2.343
H -1.398 0.361 0.662
H 1.934 1.596 0.729
H 0.380 2.062 0.014
H 1.470 -1.350 0.674
H 2.871 -0.493 -0.000
H 2.652 -2.562 -1.134
H 2.422 -1.850 -3.486
H 3.318 -0.668 -2.531
H 1.644 -0.351 -2.974
H 0.521 -3.360 -0.747
H 0.585 -3.158 -2.490
H -0.783 -1.270 -0.521

Rotational constants (GHz): 0.351, 0.237, 0.199

**NC(=O)N1CCN(N)CC1, C5H12N4O**

22
C5H12N4O
N 0.951 -2.480 1.332
C 0.073 -1.431 1.557
O -0.060 -0.942 2.665
N -0.622 -0.989 0.453
C -1.415 0.218 0.626
C -0.600 1.447 0.258
N -0.112 1.328 -1.112
N 0.670 2.455 -1.499
C 0.718 0.142 -1.256
C -0.089 -1.096 -0.899
H 0.686 -3.160 0.642
H 1.253 -2.885 2.202
H -1.744 0.271 1.658
H -2.281 0.148 -0.033
H 0.239 1.551 0.966
H -1.220 2.341 0.324
H 0.029 3.214 -1.691
H 1.259 2.749 -0.719
H 1.603 0.194 -0.601
H 1.058 0.095 -2.288
H 0.533 -1.979 -1.000
H -0.931 -1.190 -1.586

Rotational constants (GHz): 2.595, 0.926, 0.813

**N#C[C@H]1C=C[C@@H](S)C=C1, C7H7NS**

16
C7H7NS
N -3.455 0.364 -0.095
C -2.364 0.603 0.205
C -0.973 0.904 0.584
C -0.386 -0.248 1.354
C 0.711 -0.896 0.968
C 1.456 -0.583 -0.287
S 1.486 -2.043 -1.397
C 0.924 0.610 -1.008
C -0.171 1.269 -0.636
H -1.028 1.777 1.244
H -0.901 -0.539 2.260
H 1.089 -1.716 1.563
H 2.517 -0.442 -0.065
H 0.161 -2.089 -1.578
H 1.462 0.918 -1.895
H -0.527 2.109 -1.217

Rotational constants (GHz): 2.621, 0.852, 0.846

**CS[C@@H]1C[C@@H](S)N(C=O)[C@@H]1CO, C7H13NO2S2**

25
C7H13NO2S2
C -1.952 1.610 -2.203
S -0.833 0.224 -2.470
C 0.212 0.413 -1.017
C 1.410 -0.535 -1.079
C 1.952 -0.489 0.346
S 3.178 0.865 0.469
N 0.761 -0.259 1.141
C 0.827 -0.221 2.494
O 1.848 -0.453 3.118
C -0.419 0.098 0.352
C -1.437 -1.027 0.325
O -1.867 -1.221 1.664
H -1.396 2.544 -2.154
H -2.537 1.479 -1.294
H -2.627 1.643 -3.054
H 0.579 1.440 -0.995
H 2.146 -0.230 -1.819
H 1.079 -1.547 -1.317
H 2.440 -1.406 0.662
H 3.361 0.717 1.787
H -0.125 0.037 2.970
H -0.897 0.980 0.783
H -2.273 -0.747 -0.319
H -0.981 -1.934 -0.080
H -2.450 -1.981 1.691

Rotational constants (GHz): 0.962, 0.540, 0.387

**CS[C@@H]1C[C@H](S)N(C=O)[C@H]1CO, C7H13NO2S2**

25
C7H13NO2S2
C -1.328 -2.536 -1.769
S -1.151 -0.799 -2.225
C -0.790 -0.092 -0.608
C -1.338 1.327 -0.458
C -0.458 1.964 0.638
S 0.127 3.580 0.035
N 0.606 0.994 0.858
C 1.170 0.856 2.074
O 1.966 -0.001 2.421
C 0.697 0.098 -0.299
C 1.492 -1.178 -0.112
O 0.944 -2.038 0.860
H -2.207 -2.675 -1.143
H -0.447 -2.901 -1.247
H -1.457 -3.090 -2.695
H -1.211 -0.751 0.152
H -2.392 1.350 -0.198
H -1.213 1.867 -1.399
H -1.004 2.119 1.565
H 0.756 3.942 1.160
H 0.826 1.636 2.771
H 1.154 0.657 -1.125
H 2.531 -0.938 0.111
H 1.463 -1.698 -1.071
H 1.264 -1.695 1.704

Rotational constants (GHz): 0.896, 0.582, 0.383